Distorted molecules, computed positions (Å) and forces (meV/Å, ±9). Atoms in the order of the SMILES, hydrogens last

## C1=C[C@H](c2ccco2)CO1

Energy above the relaxed shape: 1437 meV

atom x y z Fx Fy Fz
C1 -1.102 2.549 -0.144 3340 3012 -1521
C2 -1.416 1.343 -0.006 -2172 -5005 1279
C3 -0.468 0.409 -0.664 1310 868 -185
C4 0.045 -0.811 0.035 -1062 2691 -224
C5 0.095 -2.114 -0.349 1588 1339 4651
C6 0.692 -2.721 0.835 715 2593 1758
C7 0.994 -1.657 1.787 -1663 -3183 -3568
O8 0.531 -0.471 1.309 157 -2102 -1747
C9 0.630 1.441 -0.965 2618 983 -2779
O10 0.086 2.829 -0.794 155 -2592 -113
H11 -1.467 3.424 0.174 -2075 2720 1274
H12 -2.291 0.969 0.475 -466 57 276
H13 -0.868 0.126 -1.599 -631 -724 -1077
H14 -0.302 -2.599 -1.159 -695 -682 -1811
H15 0.858 -3.764 0.985 265 -317 175
H16 1.423 -1.704 2.736 483 138 1187
H17 1.083 1.365 -2.067 -1291 204 2174
H18 1.531 1.358 -0.340 -576 1 253

## CN(C)C[C@H](C=O)OC(F)(F)F

Energy above the relaxed shape: 6137 meV

atom x y z Fx Fy Fz
C1 -1.880 -0.477 1.218 1227 6365 -8659
N2 -0.631 0.661 1.107 -1922 389 1708
C3 -1.083 2.112 1.694 -9403 -8936 -3781
C4 -0.091 0.768 -0.255 -163 1510 2399
C5 0.558 -0.581 -0.556 -1563 3352 -3991
C6 1.389 -1.033 0.470 6228 5547 765
O7 1.236 -1.859 1.223 -2601 -6907 4577
O8 1.554 -0.094 -1.611 -2276 1296 1085
C9 1.659 -0.891 -2.571 -1751 -7960 4365
F10 2.449 -0.691 -3.424 5602 2954 -5347
F11 0.639 -1.511 -3.135 -1716 747 383
F12 2.292 -2.212 -1.833 -805 1630 -881
H13 -2.736 -0.048 0.417 2108 -1649 2116
H14 -2.103 -0.280 2.106 -2562 1131 7429
H15 -1.504 -1.401 1.078 1138 -2880 -803
H16 -1.522 2.112 2.649 -170 -828 1331
H17 -0.472 2.774 1.621 8049 7096 -971
H18 -2.001 2.507 0.997 1832 -898 1319
H19 0.724 1.551 -0.174 -794 -916 -359
H20 -0.876 1.159 -0.938 595 -721 -355
H21 -0.203 -1.277 -0.903 589 -276 -424
H22 2.377 -0.416 0.790 -1641 -46 -1908

## O=C=NC[C@H]1CO1

Energy above the relaxed shape: 1068 meV

atom x y z Fx Fy Fz
O1 2.785 1.245 0.736 -3898 -3712 -2246
C2 1.996 0.377 0.309 3368 1700 2294
N3 1.446 -0.713 0.105 794 1745 141
C4 0.346 -0.996 -0.751 -3601 851 2762
C5 -0.905 0.016 -0.413 1608 -3932 -4949
C6 -1.164 0.535 0.816 -860 3084 4230
O7 -0.557 1.342 -0.315 -367 400 1211
H8 0.558 -0.797 -1.736 651 150 -2317
H9 -0.122 -1.998 -0.622 1021 478 30
H10 -1.730 -0.198 -1.114 295 49 368
H11 -0.474 0.459 1.667 -102 -298 -599
H12 -2.174 0.888 1.175 1092 -513 -926

## COc1ccc(C/C(N)=N\O)cc1

Energy above the relaxed shape: 9916 meV

atom x y z Fx Fy Fz
C1 -3.076 -0.363 -3.152 4879 2268 -2651
O2 -2.905 -0.539 -1.772 184 97 -884
C3 -1.615 -0.365 -1.279 -2493 -803 -1933
C4 -1.569 -0.846 0.026 -4774 -772 3093
C5 -0.481 -0.686 0.751 1136 354 5451
C6 0.634 -0.207 0.139 4214 -2093 7809
C7 2.030 -0.201 0.966 566 -4793 -3572
C8 1.921 0.820 1.897 368 -9529 1169
N9 1.985 2.006 1.850 -1438 15984 -13194
N10 1.984 0.744 3.089 -859 -5709 12955
O11 1.927 -0.752 3.766 325 247 -7021
C12 0.612 -0.066 -1.091 1780 3817 -11759
C13 -0.506 0.088 -1.996 -722 -2609 887
H14 -2.312 -1.035 -3.856 -2052 1185 1981
H15 -2.706 0.773 -3.511 -939 -2587 1096
H16 -4.061 -0.431 -3.510 -1308 -562 256
H17 -2.547 -1.219 0.765 2481 1116 -3134
H18 -0.398 -0.759 1.929 -584 -458 -2532
H19 2.950 -0.103 0.290 -1568 559 536
H20 2.369 -1.260 1.518 -1752 2782 -1138
H21 1.247 2.264 0.748 2526 -513 2822
H22 1.729 2.862 2.231 -396 301 2316
H23 1.925 -0.765 4.659 140 1394 4377
H24 1.509 0.232 -1.662 136 -433 713
H25 -0.467 0.001 -3.150 150 759 2357

## C#CC/C=C\OCC(C)C

Energy above the relaxed shape: 2792 meV

atom x y z Fx Fy Fz
C1 1.286 -0.839 4.211 67 22 44
C2 0.458 -1.165 3.397 -139 49 73
C3 -0.526 -1.579 2.395 137 -308 1562
C4 0.128 -2.115 1.154 1990 -3198 10317
C5 -0.310 -1.567 0.191 3126 -699 -15560
O6 -1.123 -0.755 -0.311 -4315 3343 977
C7 -0.946 -0.037 -1.526 586 -113 -100
C8 0.211 0.947 -1.470 83 -74 105
C9 0.317 1.670 -2.806 -77 -17 -13
C10 0.039 1.924 -0.317 -39 32 -26
H11 2.009 -0.549 4.931 -6 -4 -18
H12 -1.161 -0.734 2.135 -13 12 58
H13 -1.174 -2.338 2.839 -44 34 87
H14 0.871 -2.892 1.258 -160 214 -471
H15 0.334 -2.085 -0.953 -1242 967 2598
H16 -1.884 0.494 -1.688 -12 -87 149
H17 -0.806 -0.746 -2.349 78 -163 180
H18 1.129 0.374 -1.308 -64 -18 -15
H19 0.451 0.972 -3.632 7 -2 1
H20 -0.587 2.252 -2.999 9 1 -5
H21 1.159 2.360 -2.806 4 -7 16
H22 -0.027 1.403 0.636 11 17 27
H23 -0.875 2.509 -0.448 4 4 14
H24 0.877 2.617 -0.271 7 -4 4

## O=C[C@H](/C=C\C(=O)O)c1ccccc1

Energy above the relaxed shape: 483 meV

atom x y z Fx Fy Fz
O1 -1.167 -3.118 0.702 -89 1056 196
C2 -1.152 -1.972 1.115 416 -545 -200
C3 -0.910 -0.714 0.282 467 -2521 -1347
C4 -0.884 -1.111 -1.189 -937 1641 -652
C5 -1.431 -0.341 -2.182 1349 -1541 2258
C6 -2.086 0.916 -1.982 -1284 1696 739
O7 -2.249 1.574 -0.961 428 -698 -669
O8 -2.616 1.338 -3.151 -675 1536 196
C9 0.391 -0.125 0.662 2177 1248 1550
C10 0.496 1.260 0.988 -374 -2266 -1100
C11 1.732 1.782 1.313 -2005 3212 320
C12 2.833 1.043 1.435 1896 -1237 -52
C13 2.770 -0.309 1.170 1300 -1484 296
C14 1.580 -0.903 0.826 -1612 217 -780
H15 -1.225 -1.756 2.186 -174 -91 304
H16 -1.684 -0.035 0.479 -1064 1007 213
H17 -0.398 -2.038 -1.455 6 -60 83
H18 -1.374 -0.647 -3.179 110 -530 -1293
H19 -3.066 2.211 -2.947 755 -1459 -292
H20 -0.403 1.817 0.832 -153 673 184
H21 1.796 2.870 1.497 -64 -663 -76
H22 3.773 1.484 1.687 323 228 147
H23 3.682 -0.951 1.264 -926 721 -102
H24 1.527 -1.958 0.601 127 -145 73